**Computed proton affinities (gas phase, 298.15 K, from a machine-learned potential, ±1.7 kJ/mol)**

CC(C)CN:

ion formed	atom	proton affinity (kJ/mol)
CC(C)C[NH3+]	N	922.3

CN:

ion formed	atom	proton affinity (kJ/mol)
C[NH3+]	N	898.7

CN(C)CN:

ion formed	atom	proton affinity (kJ/mol)
C[NH+](C)CN	N	966.4
CN(C)C[NH3+]	N	920.3

CP(C)CN:

ion formed	atom	proton affinity (kJ/mol)
C[PH+](C)CN	P	963.2
CP(C)C[NH3+]	N	916.9